# Tautomeric equilibria, calculated (gas phase, 298.15 K, ±0.018 to 0.04 eV)

tautomer A,tautomer B,ΔH (A to B) (eV),ΔG (A to B) (eV),B at equilibrium (%)
NC(=O)C1CCC(Oc2ccc3oc(S)nc3c2)CNC1,NC(=O)C1CCC(Oc2ccc3oc(=S)[nH]c3c2)CNC1,-0.154,-0.159,>99
NC(=O)C1CCC(Oc2ccc3oc(S)nc3c2)CNC1,NC(O)=C1CCC(Oc2ccc3oc(S)nc3c2)CNC1,1.004,0.984,<1
NC(=O)C1CCC(Oc2ccc3oc(S)nc3c2)CNC1,N=C(O)C1CCC(Oc2ccc3oc(=S)[nH]c3c2)CNC1,0.405,0.411,<1
NC(=O)C1CCC(Oc2ccc3oc(S)nc3c2)CNC1,N=C(O)C1CCC(Oc2ccc3oc(S)nc3c2)CNC1,0.611,0.609,<1
NC(=O)C1CCC1NO,NC(O)=C1CCC1NO,0.986,0.982,<1
NC(=O)C1CCC1NO,N=C(O)C1CCC1NO,0.579,0.585,<1